Calculated conformers (gas phase, atoms numbered as in the SMILES, hydrogens last, ±0.1 kcal/mol)

CC[C@@H]1CNC[C@H]2CCS[C@]12NC:

| conformer | shape | energy above the lowest (kcal/mol) |
| --- | --- | --- |
| 1 | C1-C2-C3-C4 -79°; S10-C11-N12-C13 -66°; C2 on C3 axial; C8 on C7 equatorial; S10 on C11 equatorial; N12 on C11 axial | 0.00 |
| 2 | C1-C2-C3-C4 -135°; S10-C11-N12-C13 -66°; C2 on C3 axial; C8 on C7 equatorial; S10 on C11 equatorial; N12 on C11 axial | 0.99 |
| 3 | C1-C2-C3-C4 67°; S10-C11-N12-C13 -63°; C2 on C3 axial; C8 on C7 equatorial; S10 on C11 equatorial; N12 on C11 axial | 3.97 |
| 4 | C1-C2-C3-C4 -57°; S10-C11-N12-C13 -58°; hydrogen bond N12-H···N5 2.20 Å | 4.29 |
| 5 | C1-C2-C3-C4 -152°; S10-C11-N12-C13 -58°; hydrogen bond N12-H···N5 2.23 Å | 4.54 |

OB(O)/C=C/CS:

| conformer | shape | energy above the lowest (kcal/mol) |
| --- | --- | --- |
| 1 | H8-O1-B2-O3 -180°; O1-B2-O3-H9 0°; O1-B2-C4-C5 -180°; C4-C5-C6-S7 -117°; C5-C6-S7-H14 56° | 0.00 |
| 2 | H8-O1-B2-O3 0°; O1-B2-O3-H9 0°; O1-B2-C4-C5 180°; C4-C5-C6-S7 -116°; C5-C6-S7-H14 -62° | 3.42 |
| 3 | H8-O1-B2-O3 -1°; O1-B2-O3-H9 0°; O1-B2-C4-C5 0°; C4-C5-C6-S7 114°; C5-C6-S7-H14 163° | 3.71 |

14
OB(O)/C=C/CS conformer 1, 0.00 kcal/mol
O -1.8691 0.9898 2.1864
B -0.9616 0.1579 1.5870
O -0.7223 -1.0467 2.1742
C -0.2033 0.5294 0.2803
C 0.6820 -0.2978 -0.2926
C 1.4171 0.0068 -1.5517
S 0.9985 -1.1694 -2.8771
H -1.9892 1.8169 1.7215
H -1.2464 -1.1625 2.9690
H -0.3779 1.4882 -0.2038
H 0.8729 -1.2674 0.1547
H 1.2281 1.0248 -1.8848
H 2.4919 -0.1178 -1.4184
H -0.3207 -0.9523 -2.8446

14
OB(O)/C=C/CS conformer 2, 3.42 kcal/mol
O 1.4718 2.6195 0.4248
B 0.4031 1.7820 0.2588
O -0.8879 2.2126 0.1124
C 0.6831 0.2559 0.2396
C -0.2874 -0.6537 0.0866
C -0.0704 -2.1286 0.0558
S -0.5036 -2.8663 -1.5542
H 1.2644 3.5540 0.4271
H -1.0046 3.1625 0.1279
H 1.7046 -0.0950 0.3491
H -1.3135 -0.3186 -0.0315
H 0.9819 -2.3665 0.2018
H -0.6446 -2.6323 0.8314
H -1.7968 -2.5255 -1.5297

14
OB(O)/C=C/CS conformer 3, 3.71 kcal/mol
O -1.6412 -1.6049 1.0124
B -0.3265 -1.7731 0.6732
O 0.3438 -2.9606 0.7783
C 0.4638 -0.5465 0.1416
C -0.0942 0.6619 -0.0034
C 0.6322 1.8670 -0.5006
S -0.0911 2.3554 -2.1054
H -2.0851 -2.3904 1.3311
H -0.1714 -3.6934 1.1165
H 1.5108 -0.6636 -0.1200
H -1.1432 0.7996 0.2379
H 1.6916 1.6548 -0.6211
H 0.5028 2.6979 0.1906
H 0.4075 3.5962 -2.1310

OB(O)/C=C\CS:

| conformer | shape | energy above the lowest (kcal/mol) |
| --- | --- | --- |
| 1 | H8-O1-B2-O3 -1°; O1-B2-O3-H9 173°; O1-B2-C4-C5 149°; C4-C5-C6-S7 85°; C5-C6-S7-H14 -180° | 0.00 |
| 2 | H8-O1-B2-O3 -180°; O1-B2-O3-H9 0°; O1-B2-C4-C5 177°; C4-C5-C6-S7 115°; C5-C6-S7-H14 -62° | 0.35 |
| 3 | H8-O1-B2-O3 0°; O1-B2-O3-H9 0°; O1-B2-C4-C5 -8°; C4-C5-C6-S7 111°; C5-C6-S7-H14 -61° | 3.10 |
| 4 | H8-O1-B2-O3 -175°; O1-B2-O3-H9 -177°; O1-B2-C4-C5 52°; C4-C5-C6-S7 118°; C5-C6-S7-H14 -59° | 3.90 |

14
OB(O)/C=C\CS conformer 1, 0.00 kcal/mol
O 2.8149 -0.6843 0.2805
B 1.4541 -0.6223 0.2764
O 0.7616 -1.6969 -0.1947
C 0.8000 0.6873 0.8373
C -0.3553 1.2397 0.4398
C -1.2354 0.6864 -0.6429
S -2.3255 -0.5759 0.1097
H 3.1276 -1.5289 -0.0512
H -0.1936 -1.6348 -0.0719
H 1.3478 1.2158 1.6103
H -0.7122 2.1462 0.9154
H -0.6480 0.2157 -1.4268
H -1.8536 1.4678 -1.0754
H -2.9824 -0.9158 -1.0067

14
OB(O)/C=C\CS conformer 2, 0.35 kcal/mol
O 1.0919 0.4485 2.6104
B 0.7903 0.2163 1.2949
O 1.7657 -0.3566 0.5332
C -0.6071 0.5818 0.7104
C -1.0346 0.4784 -0.5589
C -0.2485 -0.0342 -1.7175
S -0.9754 -1.5746 -2.3632
H 0.3729 0.8468 3.0998
H 2.5573 -0.5174 1.0517
H -1.3409 0.9714 1.4122
H -2.0546 0.7628 -0.7971
H -0.3161 0.6603 -2.5551
H 0.7947 -0.1938 -1.4732
H -0.7957 -2.2897 -1.2475

14
OB(O)/C=C\CS conformer 3, 3.10 kcal/mol
O -0.8998 -1.4885 -0.1856
B -1.0296 -0.6295 0.8752
O -1.9480 -0.8114 1.8732
C -0.1415 0.6413 0.9914
C 0.9065 1.0030 0.2336
C 1.4763 0.2382 -0.9132
S 1.1680 1.0976 -2.4905
H -1.5036 -2.2318 -0.1773
H -2.4984 -1.5904 1.7885
H -0.4152 1.3290 1.7847
H 1.3973 1.9506 0.4316
H 2.5631 0.2009 -0.8403
H 1.0906 -0.7723 -0.9707
H -0.1658 1.0634 -2.4007

14
OB(O)/C=C\CS conformer 4, 3.90 kcal/mol
O 0.0124 0.6180 -2.2157
B 0.8904 0.7121 -1.1784
O 2.1981 0.5425 -1.5178
C 0.4549 1.0134 0.3001
C -0.4807 0.3622 1.0080
C -1.2739 -0.8054 0.5202
S -0.9546 -2.2920 1.5225
H -0.8831 0.8249 -1.9514
H 2.7836 0.5764 -0.7623
H 0.9839 1.8025 0.8282
H -0.6684 0.6394 2.0398
H -1.0811 -1.0295 -0.5259
H -2.3433 -0.6312 0.6436
H 0.3617 -2.3332 1.2892